Calculated conformers (gas phase, atoms numbered as in the SMILES, hydrogens last, ±0.1 kcal/mol):

O=C(O)C/C=C\C=N/c1ccco1

{"conformer": "1", "shape": "O1-C2-O3-H14 0°; O1-C2-C4-C5 6°; C2-C4-C5-C6 166°; C5-C6-C7-N8 179°; C7-N8-C9-C10 180°", "relative_energy_kcal_per_mol": 0.00}
{"conformer": "2", "shape": "O1-C2-O3-H14 -1°; O1-C2-C4-C5 120°; C2-C4-C5-C6 -113°; C5-C6-C7-N8 -176°; C7-N8-C9-C10 -179°", "relative_energy_kcal_per_mol": 0.71}
{"conformer": "3", "shape": "O1-C2-O3-H14 -1°; O1-C2-C4-C5 85°; C2-C4-C5-C6 101°; C5-C6-C7-N8 176°; C7-N8-C9-C10 179°", "relative_energy_kcal_per_mol": 0.80}
{"conformer": "4", "shape": "O1-C2-O3-H14 0°; O1-C2-C4-C5 -19°; C2-C4-C5-C6 -122°; C5-C6-C7-N8 57°; C7-N8-C9-C10 -173°", "relative_energy_kcal_per_mol": 2.29}

O=C(O)C/C=C\C=N\c1ccco1

{"conformer": "1", "shape": "O1-C2-O3-H14 179°; O1-C2-C4-C5 -104°; C2-C4-C5-C6 -96°; C5-C6-C7-N8 28°; C7-N8-C9-C10 -177°; hydrogen bond O3-H···N8 1.79 Å", "relative_energy_kcal_per_mol": 0.00}
{"conformer": "2", "shape": "O1-C2-O3-H14 0°; O1-C2-C4-C5 11°; C2-C4-C5-C6 144°; C5-C6-C7-N8 178°; C7-N8-C9-C10 179°", "relative_energy_kcal_per_mol": 1.53}
{"conformer": "3", "shape": "O1-C2-O3-H14 -1°; O1-C2-C4-C5 115°; C2-C4-C5-C6 -106°; C5-C6-C7-N8 -180°; C7-N8-C9-C10 178°", "relative_energy_kcal_per_mol": 1.99}
{"conformer": "4", "shape": "O1-C2-O3-H14 -1°; O1-C2-C4-C5 112°; C2-C4-C5-C6 -101°; C5-C6-C7-N8 -179°; C7-N8-C9-C10 179°", "relative_energy_kcal_per_mol": 2.02}
{"conformer": "5", "shape": "O1-C2-O3-H14 179°; O1-C2-C4-C5 -101°; C2-C4-C5-C6 -95°; C5-C6-C7-N8 26°; C7-N8-C9-C10 18°; hydrogen bond O3-H···N8 1.83 Å", "relative_energy_kcal_per_mol": 2.38}

O=C(O)C/N=C/C=C/CCO

{"conformer": "1", "shape": "O1-C2-O3-H12 -178°; O1-C2-C4-N5 166°; C2-C4-N5-C6 -140°; N5-C6-C7-C8 -180°; C7-C8-C9-C10 106°; hydrogen bond O3-H···N5 1.96 Å", "relative_energy_kcal_per_mol": 0.00}
{"conformer": "2", "shape": "O1-C2-O3-H12 180°; O1-C2-C4-N5 -180°; C2-C4-N5-C6 180°; N5-C6-C7-C8 -179°; C7-C8-C9-C10 -121°; hydrogen bond O3-H···N5 1.91 Å", "relative_energy_kcal_per_mol": 0.47}
{"conformer": "3", "shape": "O1-C2-O3-H12 -180°; O1-C2-C4-N5 -180°; C2-C4-N5-C6 178°; N5-C6-C7-C8 -180°; C7-C8-C9-C10 116°; hydrogen bond O3-H···N5 1.92 Å", "relative_energy_kcal_per_mol": 1.21}
{"conformer": "4", "shape": "O1-C2-O3-H12 180°; O1-C2-C4-N5 -178°; C2-C4-N5-C6 175°; N5-C6-C7-C8 -179°; C7-C8-C9-C10 125°; hydrogen bond O3-H···N5 1.92 Å", "relative_energy_kcal_per_mol": 1.37}
{"conformer": "5", "shape": "O1-C2-O3-H12 180°; O1-C2-C4-N5 -180°; C2-C4-N5-C6 -179°; N5-C6-C7-C8 179°; C7-C8-C9-C10 -117°; hydrogen bond O3-H···N5 1.93 Å", "relative_energy_kcal_per_mol": 1.42}

O=C(O)C/N=C/C=C\CCO

{"conformer": "1", "shape": "O1-C2-O3-H12 -179°; O1-C2-C4-N5 -155°; C2-C4-N5-C6 122°; N5-C6-C7-C8 46°; C7-C8-C9-C10 -100°; hydrogen bond O3-H···O11 1.86 Å; hydrogen bond O11-H···N5 1.92 Å", "relative_energy_kcal_per_mol": 0.00}
{"conformer": "2", "shape": "O1-C2-O3-H12 -178°; O1-C2-C4-N5 168°; C2-C4-N5-C6 -143°; N5-C6-C7-C8 179°; C7-C8-C9-C10 -128°; hydrogen bond O3-H···N5 1.96 Å", "relative_energy_kcal_per_mol": 2.20}
{"conformer": "3", "shape": "O1-C2-O3-H12 2°; O1-C2-C4-N5 30°; C2-C4-N5-C6 -79°; N5-C6-C7-C8 -179°; C7-C8-C9-C10 -97°", "relative_energy_kcal_per_mol": 2.23}
{"conformer": "4", "shape": "O1-C2-O3-H12 1°; O1-C2-C4-N5 26°; C2-C4-N5-C6 -78°; N5-C6-C7-C8 34°; C7-C8-C9-C10 -99°; hydrogen bond O11-H···N5 1.94 Å", "relative_energy_kcal_per_mol": 2.29}
{"conformer": "5", "shape": "O1-C2-O3-H12 178°; O1-C2-C4-N5 -167°; C2-C4-N5-C6 142°; N5-C6-C7-C8 -179°; C7-C8-C9-C10 103°; hydrogen bond O3-H···N5 1.96 Å", "relative_energy_kcal_per_mol": 2.43}